# Conformers (calculated, gas phase, atoms numbered as in the SMILES, hydrogens last, machine-learned potential, ±0.4 kJ/mol)

## C=CC[C@H]1COC(=O)[C@H]1c1ccccc1

| conformer | shape | ΔE (kJ/mol) |
| --- | --- | --- |
| 1 | C1-C2-C3-C4 -115°; C2-C3-C4-C5 69°; C7-C9-C10-C11 24° | 0.0 |
| 2 | C1-C2-C3-C4 -115°; C2-C3-C4-C5 63°; C7-C9-C10-C11 32° | 1.5 |
| 3 | C1-C2-C3-C4 125°; C2-C3-C4-C5 168°; C7-C9-C10-C11 -145° | 2.1 |
| 4 | C1-C2-C3-C4 6°; C2-C3-C4-C5 72°; C7-C9-C10-C11 25° | 3.9 |
| 5 | C1-C2-C3-C4 -123°; C2-C3-C4-C5 -51°; C7-C9-C10-C11 11° | 5.3 |

## CC#C[C@H]1C(=O)OC[C@H]1CC#N

| conformer | shape | ΔE (kJ/mol) |
| --- | --- | --- |
| 1 | C8-C9-C10-C11 -66° | 0.0 |
| 2 | C8-C9-C10-C11 -59° | 1.8 |
| 3 | C8-C9-C10-C11 -59° | 1.8 |
| 4 | C8-C9-C10-C11 -180° | 2.8 |
| 5 | C8-C9-C10-C11 -180° | 2.9 |